Electron affinities of radicals, calculated (gas phase, 298.15 K, machine-learned potential, ±2 kJ/mol):

radical,anion,electron affinity (kJ/mol)
CC(=O)ON1CCN([O])CC1,CC(=O)ON1CCN([O-])CC1,93.1
[CH2]C(=O)ON1CCN(O)CC1,[CH2-]C(=O)ON1CCN(O)CC1,171.3